# Bonds broken and formed (computed, isolated molecules, 298.15 K, bond dissociation enthalpies in kJ/mol, from a machine-learned potential, ±2 kJ/mol)

CSCN(C)C(=O)CC(C)=O + ClCl -> Cl + CSC(Cl)N(C)C(=O)CC(C)=O; broken H-C in CSCN(C)C(=O)CC(C)=O 384, Cl-Cl in ClCl 242; formed H-Cl in Cl 431, C-Cl in CSC(Cl)N(C)C(=O)CC(C)=O 315; ΔH 626 - 746 = -120 kJ/mol